## Computed conformers (isolated molecules, atoms numbered as in the SMILES, hydrogens last, from a machine-learned potential, ±0.1 kcal/mol)

### CC(C)/C=C\c1ncns1

conformer	shape	relative energy (kcal/mol)
1	C1-C2-C4-C5 -95°; C4-C5-C6-N7 -172°	0.00
2	C1-C2-C4-C5 -145°; C4-C5-C6-N7 -10°	0.09
3	C1-C2-C4-C5 64°; C4-C5-C6-N7 1°	3.75
4	C1-C2-C4-C5 -26°; C4-C5-C6-N7 108°	5.46
5	C1-C2-C4-C5 -122°; C4-C5-C6-N7 -81°	5.67

### CC(C)CC#Cc1nnc(F)s1

conformer	shape	relative energy (kcal/mol)
1	C1-C2-C4-C5 -61°	0.00
2	C1-C2-C4-C5 62°	0.02
3	C1-C2-C4-C5 -62°	0.14
4	C1-C2-C4-C5 -62°	0.21

### CC(C)CC(=O)[C@H](Cc1cc[nH]c1)[Si](C)(C)c1cnc(NN)nn1

conformer	shape	relative energy (kcal/mol)
1	C1-C2-C4-C5 -61°; C2-C4-C5-O6 -73°; C4-C5-C7-C8 -146°; C5-C7-C8-C9 179°; C7-C8-C9-C10 125°	0.00
2	C1-C2-C4-C5 67°; C2-C4-C5-O6 -80°; C4-C5-C7-C8 -145°; C5-C7-C8-C9 158°; C7-C8-C9-C10 -61°	1.49
3	C1-C2-C4-C5 -177°; C2-C4-C5-O6 -125°; C4-C5-C7-C8 -171°; C5-C7-C8-C9 -80°; C7-C8-C9-C10 -120°	1.65
4	C1-C2-C4-C5 170°; C2-C4-C5-O6 -13°; C4-C5-C7-C8 45°; C5-C7-C8-C9 169°; C7-C8-C9-C10 -59°	2.08
5	C1-C2-C4-C5 65°; C2-C4-C5-O6 -7°; C4-C5-C7-C8 27°; C5-C7-C8-C9 62°; C7-C8-C9-C10 -168°	2.27

### CC(C)CC(=O)[C@H]1C[C@H](C)CN1C#N

conformer	shape	relative energy (kcal/mol)
1	C1-C2-C4-C5 171°; C2-C4-C5-O6 -37°; C4-C5-C7-C8 180°	0.00
2	C1-C2-C4-C5 69°; C2-C4-C5-O6 15°; C4-C5-C7-C8 -148°	0.20
3	C1-C2-C4-C5 167°; C2-C4-C5-O6 -5°; C4-C5-C7-C8 -149°	0.48
4	C1-C2-C4-C5 64°; C2-C4-C5-O6 -91°; C4-C5-C7-C8 -146°	0.54
5	C1-C2-C4-C5 167°; C2-C4-C5-O6 -4°; C4-C5-C7-C8 -126°	0.58

### CC(C)CC(=O)NCOC(=O)N1CC[C@H](C=O)NC1

conformer	shape	relative energy (kcal/mol)
1	C1-C2-C4-C5 62°; C2-C4-C5-O6 63°; C4-C5-N7-C8 168°; C5-N7-C8-O9 -81°; N7-C8-O9-C10 -67°	0.00
2	C1-C2-C4-C5 -180°; C2-C4-C5-O6 -104°; C4-C5-N7-C8 175°; C5-N7-C8-O9 -87°; N7-C8-O9-C10 -68°	2.19
3	C1-C2-C4-C5 -70°; C2-C4-C5-O6 76°; C4-C5-N7-C8 166°; C5-N7-C8-O9 -82°; N7-C8-O9-C10 -67°	3.88
4	C1-C2-C4-C5 -64°; C2-C4-C5-O6 -42°; C4-C5-N7-C8 172°; C5-N7-C8-O9 -89°; N7-C8-O9-C10 -69°; hydrogen bond N18-H···O17 2.17 Å	4.23
5	C1-C2-C4-C5 -63°; C2-C4-C5-O6 -63°; C4-C5-N7-C8 -171°; C5-N7-C8-O9 81°; N7-C8-O9-C10 -179°	5.12

### CC(C)CC(=O)c1cc(F)cc(F)c1Br

conformer	shape	relative energy (kcal/mol)
1	C1-C2-C4-C5 -168°; C2-C4-C5-O6 17°; C4-C5-C7-C8 -108°	0.00
2	C1-C2-C4-C5 -176°; C2-C4-C5-O6 -130°; C4-C5-C7-C8 -134°	0.17
3	C1-C2-C4-C5 -63°; C2-C4-C5-O6 -44°; C4-C5-C7-C8 -130°	0.22
4	C1-C2-C4-C5 174°; C2-C4-C5-O6 113°; C4-C5-C7-C8 -51°	0.85
5	C1-C2-C4-C5 68°; C2-C4-C5-O6 -105°; C4-C5-C7-C8 56°	0.93